Computed conformers (gas phase, atoms numbered as in the SMILES, hydrogens last, machine-learned potential, ±0.1 kcal/mol)

**C#Cc1nc(OCCB(O)O)nnc1[N+](=O)[O-]**

| conformer | shape | energy above the lowest (kcal/mol) |
| --- | --- | --- |
| 1 | N4-C5-O6-C7 -178°; C5-O6-C7-C8 174°; O6-C7-C8-B9 -63°; C7-C8-B9-O10 153°; C8-B9-O10-H23 178° | 0.00 |
| 2 | N4-C5-O6-C7 -178°; C5-O6-C7-C8 79°; O6-C7-C8-B9 174°; C7-C8-B9-O10 -3°; C8-B9-O10-H23 180° | 0.08 |
| 3 | N4-C5-O6-C7 -179°; C5-O6-C7-C8 79°; O6-C7-C8-B9 176°; C7-C8-B9-O10 -178°; C8-B9-O10-H23 -179° | 0.10 |
| 4 | N4-C5-O6-C7 -179°; C5-O6-C7-C8 -180°; O6-C7-C8-B9 -177°; C7-C8-B9-O10 -172°; C8-B9-O10-H23 -179° | 0.11 |
| 5 | N4-C5-O6-C7 2°; C5-O6-C7-C8 175°; O6-C7-C8-B9 -62°; C7-C8-B9-O10 152°; C8-B9-O10-H23 178° | 0.45 |

**C#Cc1nc(Oc2cccc(OC)c2)oc1NOC(=O)OC**

| conformer | shape | energy above the lowest (kcal/mol) |
| --- | --- | --- |
| 1 | N4-C5-O6-C7 3°; C5-O6-C7-C8 -131°; C10-C11-O12-C13 178°; O15-C16-N17-O18 -79°; C16-N17-O18-C19 -109°; hydrogen bond N17-H···O20 2.00 Å | 0.00 |
| 2 | N4-C5-O6-C7 7°; C5-O6-C7-C8 40°; C10-C11-O12-C13 1°; O15-C16-N17-O18 80°; C16-N17-O18-C19 113°; hydrogen bond N17-H···O20 2.00 Å | 0.49 |
| 3 | N4-C5-O6-C7 -7°; C5-O6-C7-C8 -40°; C10-C11-O12-C13 0°; O15-C16-N17-O18 -78°; C16-N17-O18-C19 -110°; hydrogen bond N17-H···O20 2.01 Å | 0.50 |
| 4 | N4-C5-O6-C7 9°; C5-O6-C7-C8 -160°; C10-C11-O12-C13 -1°; O15-C16-N17-O18 -176°; C16-N17-O18-C19 -85° | 3.15 |
| 5 | N4-C5-O6-C7 4°; C5-O6-C7-C8 56°; C10-C11-O12-C13 1°; O15-C16-N17-O18 174°; C16-N17-O18-C19 87° | 3.18 |

**C#Cc1nc(S)c(CN)c(NO)c1S**

| conformer | shape | energy above the lowest (kcal/mol) |
| --- | --- | --- |
| 1 | N4-C5-S6-H16 3°; C5-C7-C8-N9 132°; C7-C8-N9-H19 -168°; C7-C10-N11-O12 -35°; C10-N11-O12-H22 86°; hydrogen bond O12-H···N9 1.84 Å | 0.00 |
| 2 | N4-C5-S6-H16 3°; C5-C7-C8-N9 131°; C7-C8-N9-H19 -52°; C7-C10-N11-O12 -34°; C10-N11-O12-H22 85°; hydrogen bond O12-H···N9 1.84 Å | 0.40 |
| 3 | N4-C5-S6-H16 -3°; C5-C7-C8-N9 -122°; C7-C8-N9-H19 178°; C7-C10-N11-O12 103°; C10-N11-O12-H22 112°; hydrogen bond N11-H···N9 2.14 Å | 1.81 |
| 4 | N4-C5-S6-H16 1°; C5-C7-C8-N9 85°; C7-C8-N9-H19 51°; C7-C10-N11-O12 52°; C10-N11-O12-H22 -128° | 2.18 |

**C#Cc1nc(S[C@@H](N)S)c(NC(C)=O)cc1Cl**

| conformer | shape | energy above the lowest (kcal/mol) |
| --- | --- | --- |
| 1 | N4-C5-S6-C7 -23°; C5-S6-C7-N8 78°; S6-C7-N8-H20 -64°; S6-C7-S9-H22 -164°; C5-C10-N11-C12 171° | 0.00 |
| 2 | N4-C5-S6-C7 -55°; C5-S6-C7-N8 164°; S6-C7-N8-H20 64°; S6-C7-S9-H22 174°; C5-C10-N11-C12 177° | 1.52 |
| 3 | N4-C5-S6-C7 49°; C5-S6-C7-N8 69°; S6-C7-N8-H20 67°; S6-C7-S9-H22 61°; C5-C10-N11-C12 -176° | 2.21 |
| 4 | N4-C5-S6-C7 -21°; C5-S6-C7-N8 176°; S6-C7-N8-H20 -166°; S6-C7-S9-H22 74°; C5-C10-N11-C12 170° | 2.24 |
| 5 | N4-C5-S6-C7 20°; C5-S6-C7-N8 159°; S6-C7-N8-H20 64°; S6-C7-S9-H22 57°; C5-C10-N11-C12 -173° | 2.36 |

**C#Cc1nc(SC)oc1[C@@H](C)C#N**

| conformer | shape | energy above the lowest (kcal/mol) |
| --- | --- | --- |
| 1 | N4-C5-S6-C7 1°; O8-C9-C10-C11 -60° | 0.00 |
| 2 | N4-C5-S6-C7 -2°; O8-C9-C10-C11 108° | 1.31 |
| 3 | N4-C5-S6-C7 177°; O8-C9-C10-C11 -64° | 1.73 |
| 4 | N4-C5-S6-C7 -177°; O8-C9-C10-C11 110° | 3.58 |

**C#Cc1nc(SCCCO)c2nnsc2c1C**

| conformer | shape | energy above the lowest (kcal/mol) |
| --- | --- | --- |
| 1 | N4-C5-S6-C7 1°; C5-S6-C7-C8 79°; S6-C7-C8-C9 67°; C7-C8-C9-O10 59°; C8-C9-O10-H25 68° | 0.00 |
| 2 | N4-C5-S6-C7 8°; C5-S6-C7-C8 75°; S6-C7-C8-C9 59°; C7-C8-C9-O10 -82°; C8-C9-O10-H25 60° | 0.22 |
| 3 | N4-C5-S6-C7 3°; C5-S6-C7-C8 78°; S6-C7-C8-C9 -176°; C7-C8-C9-O10 -63°; C8-C9-O10-H25 78° | 1.01 |
| 4 | N4-C5-S6-C7 2°; C5-S6-C7-C8 78°; S6-C7-C8-C9 -180°; C7-C8-C9-O10 178°; C8-C9-O10-H25 60° | 1.19 |
| 5 | N4-C5-S6-C7 2°; C5-S6-C7-C8 95°; S6-C7-C8-C9 -68°; C7-C8-C9-O10 -179°; C8-C9-O10-H25 -66° | 1.30 |